Calculated bond lengths and angles (isolated molecules, atoms numbered as in the SMILES, hydrogens last)

COC(=O)/C=C\Cc1ccccc1:

| bond | length (Å) |
| --- | --- |
| C1-O2 | 1.430 |
| O2-C3 | 1.345 |
| C3=O4 | 1.209 |
| C3-C5 | 1.476 |
| C5=C6 | 1.339 |
| C6-C7 | 1.500 |
| C7-C8 | 1.512 |
| C8:C9 | 1.393 |
| C9:C10 | 1.392 |
| C10:C11 | 1.389 |
| C11:C12 | 1.392 |
| C12:C13 | 1.389 |
| C13:C8 | 1.396 |

| angle | value (degrees) |
| --- | --- |
| C1-O2-C3 | 114.4 |
| O2-C3-O4 | 122.7 |
| O2-C3-C5 | 110.0 |
| O4-C3-C5 | 127.2 |
| C3-C5-C6 | 125.1 |
| C5-C6-C7 | 128.0 |
| C6-C7-C8 | 110.2 |
| C7-C8-C9 | 121.2 |
| C7-C8-C13 | 119.8 |
| C9-C8-C13 | 119.0 |
| C8-C9-C10 | 120.7 |
| C9-C10-C11 | 120.0 |
| C10-C11-C12 | 119.7 |
| C11-C12-C13 | 120.2 |

COC(=O)/C=C/F:

| bond | length (Å) |
| --- | --- |
| C1-O2 | 1.432 |
| O2-C3 | 1.342 |
| C3=O4 | 1.207 |
| C3-C5 | 1.473 |
| C5=C6 | 1.327 |
| C6-F7 | 1.330 |

| angle | value (degrees) |
| --- | --- |
| C1-O2-C3 | 114.3 |
| O2-C3-O4 | 123.7 |
| O2-C3-C5 | 110.6 |
| O4-C3-C5 | 125.7 |
| C3-C5-C6 | 118.4 |
| C5-C6-F7 | 121.5 |

COC(=O)/C=C\N:

| bond | length (Å) |
| --- | --- |
| C1-O2 | 1.428 |
| O2-C3 | 1.347 |
| C3=O4 | 1.222 |
| C3-C5 | 1.445 |
| C5=C6 | 1.357 |
| C6-N7 | 1.346 |

| angle | value (degrees) |
| --- | --- |
| C1-O2-C3 | 114.5 |
| O2-C3-O4 | 122.0 |
| O2-C3-C5 | 112.4 |
| O4-C3-C5 | 125.6 |
| C3-C5-C6 | 121.0 |
| C5-C6-N7 | 125.8 |